**Isomers, computed (isolated molecules, 298.15 K, machine-learned potential, ±1 kJ/mol)**

**C9H13NO2**

isomer,ΔH relative to the lowest isomer listed (kJ/mol)
COC(=O)/C=C\C=N/C1CCC1,27.0
COC(=O)/C=C/C=N\C1CCC1,14.5
COC(=O)/C=C\C=N\C1CCC1,5.7
COC(=O)/C=C/C=N/C1CCC1,0.0

**C8H8N2O3**

isomer,ΔH relative to the lowest isomer listed (kJ/mol)
CC#C[C@H]1C(=O)NC(=O)[C@H]1C(N)=O,11.4
CC#C[C@H]1C(=O)NC(=O)[C@@H]1C(N)=O,0.0

**C11H12O2**

isomer,ΔH relative to the lowest isomer listed (kJ/mol)
Cc1cccc(/C=C\CC(=O)O)c1,5.1
Cc1cccc(/C=C/CC(=O)O)c1,0.0